Interaction energies of CSSC (dimethyl disulfide) and [H][H] (hydrogen), S···H (computed, isolated molecules, molecules kept rigid in the shapes that they have in contact, zero with the same shapes far apart, ±0.1 kcal/mol):

distance (Å): interaction energy (kcal/mol)
2.75: -0.4
2.95: -0.8
3.15: -0.9
3.35: -0.8
3.55: -0.7
3.85: -0.5
4.15: -0.4
4.65: -0.2
5.15: -0.1
6.15: 0.0
7.15: 0.0
9.15: 0.0